Geometry, computed (gas phase, Å, at the energy minimum)

**C/C(=C\[Si](C)(C)C)CN, C7H17NSi**

Rotational constants (GHz): 1.920, 0.748, 0.655

26
C/C(=C\[Si](C)(C)C)CN
C 0.2738 0.2972 0.6020
C -1.2774 -2.1417 -0.4812
C 2.7272 0.8385 0.7072
Si -1.3461 -0.3122 -0.0936
H 3.4728 0.0384 0.7160
H -3.6198 -0.3634 0.8983
H -2.8252 0.3296 -1.9707
H -2.2568 -2.5025 -0.8010
H -1.8658 1.7079 -1.4298
H 2.2587 0.6498 2.6797
H 2.5010 -0.9902 -1.3439
H -0.5644 -2.3666 -1.2747
H -1.1366 0.4746 -2.4534
H 1.9507 2.1258 2.0805
H -0.9822 -2.7116 0.4006
H 2.1662 0.6064 -1.9873
C -1.8341 0.6364 -1.6312
C -2.6372 -0.0215 1.2261
H -2.7176 1.0396 1.4677
C 1.7552 -0.1928 -1.3669
H -2.3879 -0.5539 2.1452
H 0.2321 0.6954 1.6152
H 0.8637 -0.5765 -1.8550
N 2.6128 1.3617 2.0546
C 1.4835 0.3100 0.0217
H 3.1534 1.6217 0.0739

**COC(=O)[C@]1([C@H](O)c2ccccc2)C[C@H](NCC(N)=O)CCO1, C16H22N2O5**

Rotational constants (GHz): 0.456, 0.190, 0.160

45
COC(=O)[C@]1([C@H](O)c2ccccc2)C[C@H](NCC(N)=O)CCO1
H -2.4007 1.8212 0.7421
C 0.1150 3.3342 -0.2944
H 2.7548 -2.6712 0.2312
C -0.4064 4.3562 0.4937
H -0.2656 3.1770 -1.2956
C 0.9706 -2.4450 -0.9392
O 1.5590 -0.3378 0.9417
H 1.4783 3.8938 3.2673
C 1.6756 -2.7020 0.3878
H 2.3522 -0.9519 -1.6058
H -2.6071 0.7555 2.1597
H -4.1213 -2.5947 -0.2847
H -3.0256 0.1778 0.5160
H -2.4934 -2.1608 0.1711
C 0.0795 4.5578 1.7798
H 1.8586 -1.7588 2.3247
O -1.0074 0.3157 1.0164
H 1.3595 -3.1364 -1.6989
H -1.1828 4.9967 0.0993
N -3.1348 -2.5952 -0.4676
H -0.3199 5.3527 2.3934
C -2.7248 -2.8585 -1.7350
C -2.3554 0.7977 1.1064
H 0.2197 -1.7324 1.6580
C 1.1213 2.5032 0.1941
O 3.0344 1.2240 -0.6106
C 0.9741 0.0070 -0.2989
O -1.1874 0.4851 -1.2142
O -3.4716 -3.2292 -2.6184
H -1.1448 -1.6974 -2.4819
C 1.2872 -1.0214 -1.3836
H 3.2224 0.7465 0.2048
H 0.7416 -0.7513 -2.2860
C 1.0921 3.7379 2.2697
H -0.9244 -3.4386 -2.6842
N -0.4683 -2.6356 -0.7460
C 1.2789 -1.6542 1.4103
C 1.6096 2.7175 1.4823
C -1.2405 -2.6612 -1.9814
H -0.6014 -3.5218 -0.2709
C -0.5296 0.2630 -0.2264
H 1.3778 1.5774 -1.7045
H 2.3922 2.0841 1.8741
H 1.4255 -3.6952 0.7697
C 1.6334 1.3683 -0.6657

**COC(=O)[C@]1([C@H](O)c2ccccc2)C[C@@H](NCC(N)=O)CCO1, C16H22N2O5**

Rotational constants (GHz): 0.313, 0.190, 0.144

45
COC(=O)[C@]1([C@H](O)c2ccccc2)C[C@@H](NCC(N)=O)CCO1
H 3.3477 -0.2531 1.9959
C 3.7979 1.8157 2.0871
H -0.2905 -0.9454 -5.1257
C -1.9675 0.4234 -1.0000
C -0.0413 0.5040 0.6506
C -0.7876 -1.6897 -0.2965
C 0.4728 1.9188 -3.4908
C -1.1001 -0.3593 -3.2305
H 2.6493 0.7152 0.7115
C -0.6419 -0.1119 2.9695
H -0.3066 -0.5699 3.9034
H -0.4846 -4.2703 -0.1573
H 1.6947 0.6079 3.4615
O 4.9880 1.7045 1.8639
H -1.1868 -3.8560 -1.7293
N 3.2242 2.9331 2.5892
H 2.2285 2.9554 2.7143
H -0.9818 0.9021 3.1915
H -1.4887 -1.9654 2.2524
C -1.3775 -3.9087 -0.6605
H 3.7965 3.7398 2.7528
H 1.1181 1.0752 -5.3562
O -2.2449 -0.3797 1.1664
H 0.8761 -1.0617 1.7934
H -0.3661 2.5221 -1.6122
H -1.7290 -1.2327 -3.1328
C -0.3369 1.7522 -2.3731
C -0.2970 -0.1906 -4.3519
O 0.3045 -1.9133 -0.7533
C 2.8273 0.6854 1.7866
H -2.2240 1.4078 -0.5914
O -3.1359 -0.2810 -1.3521
N 1.5528 0.8277 2.4821
C -1.1194 0.6087 -2.2287
C 0.4979 -0.0430 1.9668
C -1.2417 -0.2992 0.1653
C 0.4948 0.9452 -4.4830
O -1.7417 -2.6151 -0.1615
H 1.0757 2.8103 -3.5905
H 0.7200 0.4972 -0.1258
H -0.3623 1.5348 0.8173
H -2.2264 -4.5491 -0.4521
H -2.6523 -0.9085 3.0603
H -3.5450 -0.5602 -0.5264
C -1.7892 -0.9231 2.3995

**COC(=O)[C@]1([C@@H](O)c2ccccc2)C[C@H](NCC(N)=O)CCO1, C16H22N2O5**

Rotational constants (GHz): 0.549, 0.157, 0.141

45
COC(=O)[C@]1([C@@H](O)c2ccccc2)C[C@H](NCC(N)=O)CCO1
H 2.7470 0.0023 -0.8887
O -2.9286 -0.4824 0.2115
H -1.3648 -1.8231 -3.0820
N 2.1166 -0.0504 3.8301
C -2.9262 1.6840 -3.4459
C 3.3829 0.1697 1.7685
H -2.9207 1.7323 -1.2940
H -1.4564 -2.3867 3.1969
O -0.7609 1.3035 0.0406
H 0.3081 -2.2589 3.3450
H -3.7331 -0.7470 -0.2396
H -3.3708 2.6644 -3.5461
O -0.7567 -0.0174 2.4588
C 0.6632 -0.4960 -0.7506
C -0.6063 -0.6528 1.4497
H -0.4125 -3.6752 2.5310
H -2.7965 1.3566 -5.5657
H 0.4868 1.8364 1.6011
C 1.6213 1.7162 -0.2363
O -0.4468 -1.9875 1.4287
H 1.5006 2.0245 -1.2766
H 2.0486 -0.0170 4.8309
C -2.0345 -0.3119 -4.4524
H 2.4539 2.2888 0.1737
C -0.5074 -2.6117 2.7179
H -1.6444 -1.7552 -0.7913
C -2.6795 1.1657 -2.1810
H 0.0822 3.0811 0.4130
O 4.3828 0.0021 3.9313
H 4.2801 -0.3440 1.4122
C 3.3524 0.0254 3.2837
H 2.1193 -1.2792 1.1333
H 1.2924 0.0697 3.2637
H 0.5153 -0.2133 -1.7938
H 3.5286 1.2326 1.5759
C -2.6014 0.9496 -4.5836
C -2.1057 -0.0994 -2.0426
C -0.6013 -0.0906 0.0193
C 0.3572 2.0363 0.5376
C 1.9028 0.2154 -0.2189
C -1.7937 -0.8337 -3.1848
H -1.7900 -0.8929 -5.3305
N 2.1500 -0.2669 1.1384
H 0.7890 -1.5789 -0.7094
C -1.8429 -0.6846 -0.6791

**N#C/C=N\C(=O)CS, C4H4N2OS**

Rotational constants (GHz): 2.172, 1.496, 1.154

12
N#C/C=N\C(=O)CS
O -0.6500 0.6870 -1.7218
H -1.9217 -1.2659 0.3960
H -1.3631 -1.7019 -1.2391
C 0.3660 1.5397 0.9440
S 0.3065 -2.0110 0.4961
C 1.6503 1.2474 0.3426
C -1.0997 -1.1998 -0.3140
H 0.3798 2.2042 1.7994
C -0.7874 0.2425 -0.6117
H 1.1711 -1.8346 -0.5102
N 2.6887 1.0195 -0.1153
N -0.7404 1.0729 0.5342

**O=C(C[SiH3])OCc1ccc(C(F)(F)F)cc1, C10H11F3O2Si**

Rotational constants (GHz): 0.857, 0.221, 0.202

27
O=C(C[SiH3])OCc1ccc(C(F)(F)F)cc1
C -1.7570 2.3887 2.0577
F 2.7210 -2.6781 -3.2659
F 1.3866 -1.2704 -4.1945
H -0.4464 -2.0037 -2.7195
H -0.1161 -1.1573 2.7037
O -1.5687 0.0598 1.8643
C -0.9078 1.1757 2.2394
F 3.1642 -0.5751 -3.1939
C -0.6394 -1.6370 -0.6123
C 1.4007 -1.3522 -1.8424
H -2.8097 2.1360 2.1705
C 0.0028 -1.2363 0.5588
C 2.0537 -0.9534 -0.6821
H -2.4220 4.2609 0.1755
H -1.5022 -1.9475 1.9124
C -0.7749 -1.1438 1.8393
O 0.2344 1.1749 2.6250
Si -1.4949 3.1266 0.3407
H -1.4714 3.1301 2.8014
H -1.7750 2.1027 -0.6822
C 1.3521 -0.8927 0.5156
C 0.0533 -1.6964 -1.8128
H -1.6885 -1.8999 -0.5833
H 3.0988 -0.6827 -0.7162
H 1.8435 -0.5597 1.4185
C 2.1677 -1.4638 -3.1263
H -0.1050 3.5946 0.2088